Conformers (computed, gas phase, atoms numbered as in the SMILES, hydrogens last, from a machine-learned potential, ±0.004 eV):

CC(C)[C@@H]1CCCC[C@@H]2COCS[C@@H]2C1:

conformer: shape | energy above the lowest (eV)
1: C1-C2-C4-C5 62°; C8 on C9 equatorial; C15 on C14 axial | 0.000
2: C1-C2-C4-C5 -70°; C8 on C9 equatorial; C15 on C14 axial | 0.025
3: C1-C2-C4-C5 -166° | 0.097
4: C1-C2-C4-C5 59° | 0.106

CC(C)[C@@H]1CCCC[C@@H]2COCS[C@H]2C1:

1: C1-C2-C4-C5 -67°; C8 on C9 equatorial; C15 on C14 equatorial | 0.000
2: C1-C2-C4-C5 174°; C8 on C9 equatorial; C15 on C14 equatorial | 0.042
3: C1-C2-C4-C5 -175°; C8 on C9 equatorial; C15 on C14 equatorial | 0.051
4: C1-C2-C4-C5 -175°; C8 on C9 equatorial; C15 on C14 equatorial | 0.162
5: C1-C2-C4-C5 -55°; C8 on C9 equatorial; C15 on C14 equatorial | 0.175

CC(C)[C@@H]1CCCCC[C@H](Cc2cnnc3c2CCN3)C1:

1: C1-C2-C4-C5 -65°; C9-C10-C11-C12 173°; C10-C11-C12-C13 116° | 0.000
2: C1-C2-C4-C5 -67°; C9-C10-C11-C12 172°; C10-C11-C12-C13 -70° | 0.004
3: C1-C2-C4-C5 72°; C9-C10-C11-C12 59°; C10-C11-C12-C13 70° | 0.034
4: C1-C2-C4-C5 -64°; C9-C10-C11-C12 59°; C10-C11-C12-C13 -101° | 0.040
5: C1-C2-C4-C5 -42°; C9-C10-C11-C12 179°; C10-C11-C12-C13 119° | 0.067

CC(C)[C@@H]1CCCCC[C@@H]1NC(=O)c1ccccc1:

1: C1-C2-C4-C5 -65°; C9-C10-N11-C12 90°; C10-N11-C12-O13 5°; N11-C12-C14-C15 155° | 0.000
2: C1-C2-C4-C5 174°; C9-C10-N11-C12 99°; C10-N11-C12-O13 4°; N11-C12-C14-C15 157° | 0.000
3: C1-C2-C4-C5 173°; C9-C10-N11-C12 92°; C10-N11-C12-O13 3°; N11-C12-C14-C15 20° | 0.014
4: C1-C2-C4-C5 -172°; C9-C10-N11-C12 153°; C10-N11-C12-O13 1°; N11-C12-C14-C15 -26° | 0.038
5: C1-C2-C4-C5 -176°; C9-C10-N11-C12 104°; C10-N11-C12-O13 2°; N11-C12-C14-C15 18° | 0.073

CC(C)[C@@H]1CCCCC[C@@H]2C[C@@](N)(C(F)(F)F)C[C@@]21CN:

1: C1-C2-C4-C5 68°; C11-C12-N13-H43 180°; C11-C12-C14-F15 179°; C18-C19-C20-N21 67°; C19-C20-N21-H49 171° | 0.000
2: C1-C2-C4-C5 -63°; C11-C12-N13-H43 54°; C11-C12-C14-F15 49°; C18-C19-C20-N21 172°; C19-C20-N21-H49 75° | 0.028
3: C1-C2-C4-C5 -148°; C11-C12-N13-H43 -49°; C11-C12-C14-F15 -176°; C18-C19-C20-N21 174°; C19-C20-N21-H49 85° | 0.116
4: C1-C2-C4-C5 -75°; C11-C12-N13-H43 -178°; C11-C12-C14-F15 -61°; C18-C19-C20-N21 -51°; C19-C20-N21-H49 149° | 0.127
5: C1-C2-C4-C5 -69°; C11-C12-N13-H43 -49°; C11-C12-C14-F15 -176°; C18-C19-C20-N21 177°; C19-C20-N21-H49 149° | 0.161

CC(C)[C@@H]1CCCCC[C@@H]2C[C@@](N)(C(F)(F)F)C[C@]21CN:

1: C1-C2-C4-C5 -83°; C11-C12-N13-H43 -179°; C11-C12-C14-F15 178°; C18-C19-C20-N21 -62°; C19-C20-N21-H49 168° | 0.000
2: C1-C2-C4-C5 169°; C11-C12-N13-H43 61°; C11-C12-C14-F15 55°; C18-C19-C20-N21 -62°; C19-C20-N21-H49 -70° | 0.052
3: C1-C2-C4-C5 -64°; C11-C12-N13-H43 66°; C11-C12-C14-F15 -66°; C18-C19-C20-N21 63°; C19-C20-N21-H49 76° | 0.072
4: C1-C2-C4-C5 67°; C11-C12-N13-H43 179°; C11-C12-C14-F15 -66°; C18-C19-C20-N21 -62°; C19-C20-N21-H49 -71°; hydrogen bond N21-H···N13 2.16 Å | 0.116
5: C1-C2-C4-C5 -150°; C11-C12-N13-H43 176°; C11-C12-C14-F15 -66°; C18-C19-C20-N21 -66°; C19-C20-N21-H49 63°; hydrogen bond N21-H···N13 2.15 Å | 0.176